## Computed conformers (isolated molecules, atoms numbered as in the SMILES, hydrogens last, machine-learned potential, ±0.004 eV)

### FCNC(=S)NC(F)F

| conformer | shape | energy above the lowest (eV) |
| --- | --- | --- |
| 1 | F1-C2-N3-C4 -75°; C2-N3-C4-S5 -167°; N3-C4-N6-C7 180°; C4-N6-C7-F8 151° | 0.000 |
| 2 | F1-C2-N3-C4 -84°; C2-N3-C4-S5 -7°; N3-C4-N6-C7 175°; C4-N6-C7-F8 -91° | 0.050 |
| 3 | F1-C2-N3-C4 86°; C2-N3-C4-S5 11°; N3-C4-N6-C7 178°; C4-N6-C7-F8 139° | 0.059 |
| 4 | F1-C2-N3-C4 -83°; C2-N3-C4-S5 -5°; N3-C4-N6-C7 25°; C4-N6-C7-F8 -80° | 0.079 |
| 5 | F1-C2-N3-C4 -178°; C2-N3-C4-S5 -1°; N3-C4-N6-C7 -24°; C4-N6-C7-F8 -53° | 0.141 |

### FCNC(=S)NOc1ccccc1

| conformer | shape | energy above the lowest (eV) |
| --- | --- | --- |
| 1 | F1-C2-N3-C4 88°; C2-N3-C4-S5 6°; N3-C4-N6-O7 24°; C4-N6-O7-C8 -116°; N6-O7-C8-C9 11° | 0.000 |
| 2 | F1-C2-N3-C4 -90°; C2-N3-C4-S5 -8°; N3-C4-N6-O7 23°; C4-N6-O7-C8 -115°; N6-O7-C8-C9 -169° | 0.002 |
| 3 | F1-C2-N3-C4 89°; C2-N3-C4-S5 7°; N3-C4-N6-O7 -20°; C4-N6-O7-C8 -81°; N6-O7-C8-C9 -174° | 0.030 |
| 4 | F1-C2-N3-C4 -167°; C2-N3-C4-S5 1°; N3-C4-N6-O7 23°; C4-N6-O7-C8 -114°; N6-O7-C8-C9 7° | 0.097 |
| 5 | F1-C2-N3-C4 -99°; C2-N3-C4-S5 -166°; N3-C4-N6-O7 43°; C4-N6-O7-C8 -134°; N6-O7-C8-C9 -7° | 0.176 |